Reaction enthalpies from bond strengths, computed (isolated molecules, 298.15 K, bond dissociation enthalpies in kJ/mol, from a machine-learned potential, ±2 kJ/mol)

C[Si](C)(C)C=COCC=O + ClCl → O=CCl + C[Si](C)(C)C=COCCl: ΔH -117 kJ/mol
  broken: C-C in C[Si](C)(C)C=COCC=O 335, Cl-Cl in ClCl 242
  formed: C-Cl in O=CCl 347, C-Cl in C[Si](C)(C)C=COCCl 347

COC(=O)CNC(=O)CC(=O)OC + N → CN + COC(=O)CNC(=O)CC(=O)O: ΔH 3 kJ/mol
  broken: C-O in COC(=O)CNC(=O)CC(=O)OC 375, N-H in N 449
  formed: C-N in CN 352, O-H in COC(=O)CNC(=O)CC(=O)O 469

C#Cc1ccnc(Cl)n1 + ClCl → C#Cc1nc(Cl)ncc1Cl + Cl: ΔH -109 kJ/mol
  broken: C-H in C#Cc1ccnc(Cl)n1 486, Cl-Cl in ClCl 242
  formed: C-Cl in C#Cc1nc(Cl)ncc1Cl 406, H-Cl in Cl 431

C=Cc1cnccc1C(F)(F)F + [H][H] → C=C + FC(F)(F)c1ccncc1: ΔH -20 kJ/mol
  broken: C-C in C=Cc1cnccc1C(F)(F)F 487, H-H in [H][H] 435
  formed: C-H in C=C 462, C-H in FC(F)(F)c1ccncc1 480

C=CCS(=O)(=O)NCC(N)=O + CCl → C=CCS(=O)(=O)NC + NC(=O)CCl: ΔH 6 kJ/mol
  broken: N-C in C=CCS(=O)(=O)NCC(N)=O 361, C-Cl in CCl 350
  formed: N-C in C=CCS(=O)(=O)NC 369, C-Cl in NC(=O)CCl 336

O=[N+]([O-])c1ccc(CO)cc1 + CCl → Cc1ccc([N+](=O)[O-])cc1 + OCCl: ΔH -18 kJ/mol
  broken: C-C in O=[N+]([O-])c1ccc(CO)cc1 417, C-Cl in CCl 350
  formed: C-C in Cc1ccc([N+](=O)[O-])cc1 437, C-Cl in OCCl 348